# Computed proton affinities (gas phase, 298.15 K, ±0.5 kcal/mol)

## CN(C)C(C#N)C[SiH3]

| ion formed | atom | proton affinity (kcal/mol) |
| --- | --- | --- |
| C[NH+](C)C(C#N)C[SiH3] | N | 214.9 |
| CN(C)C(C#[NH+])C[SiH3] | N | 192.8 |

## COC(=O)C(C#N)CNC(C)=O

| ion formed | atom | proton affinity (kcal/mol) |
| --- | --- | --- |
| COC(=O)C(C#N)CNC(C)=[OH+] | O | 213.7 |
| COC(=O)C(C#[NH+])CNC(C)=O | N | 190.8 |

## COC(=O)CC(C#N)CCO

| ion formed | atom | proton affinity (kcal/mol) |
| --- | --- | --- |
| COC(=[OH+])CC(C#N)CCO | O | 208.6 |
| COC(=O)CC(C#[NH+])CCO | N | 197.0 |